**Isomers (calculated, gas phase, 298.15 K)**

C11H10O2 (±0.2 kcal/mol)

| isomer | ΔH relative to the lowest isomer listed (kcal/mol) |
| --- | --- |
| C=C/C=C(/C=C)C(=O)c1ccco1 | 0.0 |
| C=C/C=C(\C=C)C(=O)c1ccco1 | 0.9 |

C3H4N4O2S (±0.5 kcal/mol)

| isomer | ΔH relative to the lowest isomer listed (kcal/mol) |
| --- | --- |
| O=C(NCO)c1nnns1 | 0.0 |
| O/N=C(\NO)c1cnsn1 | 50.2 |

C8H14N2O2 (±0.5 kcal/mol)

| isomer | ΔH relative to the lowest isomer listed (kcal/mol) |
| --- | --- |
| CC(=O)N[C@@H]1CCC[C@H]1C(N)=O | 0.0 |
| CC(C)(C)[C@@](N)(C#N)CC(=O)O | 21.6 |
| O=CN1[C@@H](O)N[C@@H]2CCCC[C@@H]21 | 21.8 |
| CC[C@@H]1CC(=O)N(NC(C)=O)C1 | 29.4 |
| C=C(C)[C@@H](N)C(=O)NCC(C)=O | 33.4 |
| C=CCNC(=O)[C@@H](N)CC(C)=O | 33.9 |
| C=C[C@@H](NC(C)=O)O/C=C\CN | 59.1 |
| CCC(=O)[C@@H]1C[C@@H](/C=N/O)CN1 | 74.7 |